Bond dissociation enthalpies, computed (isolated molecules, 298.15 K, ±1.8 kJ/mol)

C#CCC=CCS

bond: radicals formed | bond dissociation enthalpy (kJ/mol)
- C-H: [C]#CCC=CCS + [H] | 558
- C-H: C#CCC=[C]CS + [H] | 463
- C-H: C#CC[C]=CCS + [H] | 460
- C-C: [C]#C + [CH2]C=CCS | 459
- C-C: [CH]=CCC#C + [CH2]S | 402
- C-C: C#C[CH2] + [CH]=CCS | 377
- S-H: C#CCC=CC[S] + [H] | 367
- C-H: C#CCC=C[CH]S + [H] | 345
- C-H: C#C[CH]C=CCS + [H] | 328
- C-S: C#CCC=C[CH2] + [SH] | 254

CC(=O)NC=CCS

- C-H: CC(=O)N[C]=CCS + [H] | 466
- C-N: CC([NH])=O + [CH]=CCS | 463
- C-H: CC(=O)NC=[C]CS + [H] | 461
- C-H: [CH2]C(=O)NC=CCS + [H] | 409
- C-C: [CH]=CNC(C)=O + [CH2]S | 403
- N-H: CC(=O)[N]C=CCS + [H] | 394
- C-C: [CH3] + O=[C]NC=CCS | 375
- S-H: CC(=O)NC=CC[S] + [H] | 364
- C-N: C[C]=O + [NH]C=CCS | 343
- C-H: CC(=O)NC=C[CH]S + [H] | 341
- C-S: [CH2]C=CNC(C)=O + [SH] | 244

CC(=O)OC=CCS

- C-H: CC(=O)O[C]=CCS + [H] | 473
- C-H: CC(=O)OC=[C]CS + [H] | 465
- C-O: CC([O])=O + [CH]=CCS | 420
- C-H: [CH2]C(=O)OC=CCS + [H] | 412
- C-C: [CH]=COC(C)=O + [CH2]S | 408
- C-C: [CH3] + O=[C]OC=CCS | 401
- S-H: CC(=O)OC=CC[S] + [H] | 367
- C-H: CC(=O)OC=C[CH]S + [H] | 345
- C-O: C[C]=O + [O]C=CCS | 304
- C-S: [CH2]C=COC(C)=O + [SH] | 247

CC(C)C=CCS

- C-H: CC(C)C=[C]CS + [H] | 459
- C-H: CC(C)[C]=CCS + [H] | 455
- C-H: [CH2]C(C)C=CCS + [H] | 427
- C-C: C[CH]C + [CH]=CCS | 418
- C-C: [CH]=CC(C)C + [CH2]S | 399
- S-H: CC(C)C=CC[S] + [H] | 367
- C-H: C[C](C)C=CCS + [H] | 346
- C-H: CC(C)C=C[CH]S + [H] | 346
- C-C: [CH3] + C[CH]C=CCS | 311
- C-S: [CH2]C=CC(C)C + [SH] | 254

CCC=CCS

- C-H: CC[C]=CCS + [H] | 454
- C-H: CCC=[C]CS + [H] | 453
- C-H: [CH2]CC=CCS + [H] | 427
- C-C: [CH2]C + [CH]=CCS | 422
- C-C: [CH]=CCC + [CH2]S | 400
- S-H: CCC=CC[S] + [H] | 367
- C-H: C[CH]C=CCS + [H] | 354
- C-H: CCC=C[CH]S + [H] | 345
- C-C: [CH3] + [CH2]C=CCS | 313
- C-S: [CH2]C=CCC + [SH] | 254

COCC=CCS

- C-H: COCC=[C]CS + [H] | 460
- C-H: COC[C]=CCS + [H] | 459
- C-C: [CH2]OC + [CH]=CCS | 408
- C-H: [CH2]OCC=CCS + [H] | 402
- C-C: [CH]=CCOC + [CH2]S | 399
- S-H: COCC=CC[S] + [H] | 366
- C-O: [CH3] + [O]CC=CCS | 351
- C-H: COCC=C[CH]S + [H] | 348
- C-H: CO[CH]C=CCS + [H] | 336
- C-O: C[O] + [CH2]C=CCS | 293
- C-S: [CH2]C=CCOC + [SH] | 253